# Calculated electron affinities of radicals (isolated molecules, 298.15 K, ±0.5 kcal/mol)

{"radical": "c1noc2c1CCC[N]2", "anion": "c1noc2c1CCC[N-]2", "electron_affinity_kcal_per_mol": 42.6}
{"radical": "COC(=O)[CH]C(O)CC(C)=O", "anion": "COC(=O)[CH-]C(O)CC(C)=O", "electron_affinity_kcal_per_mol": 51.0}
{"radical": "[O]CCOC(=O)CBr", "anion": "O=C(CBr)OCC[O-]", "electron_affinity_kcal_per_mol": 53.1}
{"radical": "[CH2]C(=O)Nc1cc(C=O)cc(SC)c1", "anion": "[CH2-]C(=O)Nc1cc(C=O)cc(SC)c1", "electron_affinity_kcal_per_mol": 53.3}
{"radical": "COC(=O)CC(O)[CH]C(C)=O", "anion": "COC(=O)CC(O)[CH-]C(C)=O", "electron_affinity_kcal_per_mol": 53.7}
{"radical": "O=C([CH]Br)OCCO", "anion": "O=C([CH-]Br)OCCO", "electron_affinity_kcal_per_mol": 56.8}
{"radical": "[CH2]C(=O)CC(O)CC(=O)OC", "anion": "[CH2-]C(=O)CC(O)CC(=O)OC", "electron_affinity_kcal_per_mol": 56.9}
{"radical": "COC(=O)CC([O])CC(C)=O", "anion": "COC(=O)CC([O-])CC(C)=O", "electron_affinity_kcal_per_mol": 61.2}
{"radical": "CSc1cc(C=O)cc([N]C(C)=O)c1", "anion": "CSc1cc(C=O)cc([N-]C(C)=O)c1", "electron_affinity_kcal_per_mol": 73.1}